# Calculated isomers (isolated molecules, 298.15 K)

## C12H21N (±2 kJ/mol)

isomer                           relative enthalpy (kJ/mol)
C=C[C@@H](N/C=C\C(C)C)C1CCC1     0
CN(/C=C/C1CCC1)CC1CCC1           48
C=C[C@H](C[C@H](C=C)C1CC1)N(C)C  62

## C13H16N4O2 (±1.2 kJ/mol)

isomer                                                relative enthalpy (kJ/mol)
O[C@@H](c1cccc2n[nH]nc12)[C@@H]1CO[C@H]2NCC[C@@H]12   0
O[C@@H](c1cccc2n[nH]nc12)[C@@H]1CO[C@@H]2NCC[C@H]12   10
O[C@@H](c1cccc2n[nH]nc12)[C@@H]1CO[C@@H]2NCC[C@@H]12  77
O[C@@H](c1cccc2n[nH]nc12)[C@@H]1CO[C@H]2NCC[C@H]12    81

## C7H15N (±0.8 kJ/mol)

isomer         relative enthalpy (kJ/mol)
CC/C=C/CN(C)C  0
CC/C=C\CN(C)C  6